## Isomers of C11H12F3NO, calculated (isolated molecules, 298.15 K, from a machine-learned potential, ±0.7 kcal/mol)

isomer: enthalpy above the lowest of these (kcal/mol)
COCC(=N)Cc1ccc(C(F)(F)F)cc1: 9.7
CN(C)c1cccc(C(=O)CC(F)(F)F)c1: 0.0